# Calculated geometry and vibrations (isolated molecules, Å, at the energy minimum)

## NC(=O)[C@H]1CC[C@]2(C(F)(F)F)CCN(C=O)C[C@]12/C(Br)=N/O, C12H15BrF3N3O3

37
NC(=O)[C@H]1CC[C@]2(C(F)(F)F)CCN(C=O)C[C@]12/C(Br)=N/O
H -0.43 1.47 -0.85
H 2.29 0.20 1.62
H 1.22 2.26 1.48
C 1.22 1.73 0.53
H 3.03 0.57 0.07
O -2.79 0.76 -2.17
C -1.28 2.05 0.99
N -1.03 -0.67 -1.92
C 0.24 -1.14 -2.42
N -0.02 0.12 2.74
H 0.34 -0.86 -3.46
F 0.98 -3.00 -0.17
H -2.75 1.46 -0.34
F 2.98 -2.21 -0.06
H -1.25 -2.03 -0.39
C 2.08 0.46 0.59
C -1.29 -0.95 -0.52
C 1.37 -0.51 -1.60
C -0.24 -0.28 0.38
H 1.40 0.56 -1.84
C 1.23 -0.63 -0.07
C 1.72 -2.01 0.36
Br -1.55 -2.15 2.29
H -1.49 0.29 -3.66
O -0.30 -0.26 4.03
H -2.29 -0.61 -0.27
H 0.27 -2.23 -2.35
O -1.01 2.81 1.90
H 1.57 2.42 -0.23
C -0.21 1.28 0.21
H 0.06 0.47 4.54
H 2.33 -0.93 -1.90
H -3.26 2.39 1.02
F 1.73 -2.19 1.68
C -0.51 -0.63 1.84
N -2.56 1.82 0.59
C -1.82 0.18 -2.62

Harmonic vibrations (cm^-1): 38, 60, 75, 80, 91, 100, 116, 146, 159, 166, 186, 189, 220, 242, 278, 286, 296, 309, 324, 332, 348, 392, 403, 414, 424, 440, 469, 480, 521, 556, 563, 568, 589, 607, 620, 634, 655, 674, 699, 724, 747, 768, 814, 823, 872, 933, 946, 964, 986, 996, 1019, 1029, 1035, 1067, 1088, 1093, 1109, 1130, 1143, 1153, 1178, 1198, 1212, 1226, 1243, 1246, 1261, 1290, 1293, 1312, 1322, 1329, 1344, 1371, 1382, 1393, 1408, 1413, 1419, 1423, 1492, 1494, 1498, 1500, 1511, 1516, 1662, 1672, 1723, 1763, 3010, 3056, 3062, 3064, 3071, 3078, 3095, 3109, 3119, 3129, 3146, 3162, 3475, 3665, 3814
Zero-point energy: 743.7 kJ/mol
Entropy at 298.15 K (vibrations below 60 cm^-1 counted as 60): 605.9 J/(mol K)
Rotational constants (GHz): 0.273, 0.261, 0.209

## NC(=O)[C@H]1CC[C@]2(C(N)=O)NCC[C@H]12, C9H15N3O2

29
NC(=O)[C@H]1CC[C@]2(C(N)=O)NCC[C@H]12
O 3.15 -2.23 0.04
H -2.00 1.34 -1.75
N -1.05 2.82 0.75
H 2.33 0.84 0.20
H -0.83 3.79 0.90
H -3.11 -0.02 -1.59
O 1.12 2.25 0.52
C 0.22 -1.73 0.98
C 0.95 -1.40 -0.33
C -2.11 0.34 -1.33
H -0.87 -0.37 2.34
H 0.81 0.06 2.02
N 2.92 0.02 0.12
H -0.71 -2.26 0.75
C -0.07 1.94 0.55
C -0.97 -0.56 -1.79
H 3.89 0.09 0.38
H 0.85 0.53 -1.37
C -0.51 0.49 0.37
C 0.19 -0.17 -0.87
H -1.25 -1.60 -1.63
H -0.73 -0.44 -2.85
H -2.00 2.48 0.76
C -0.09 -0.36 1.58
H 0.81 -2.37 1.64
H -2.32 -0.43 0.54
H 0.90 -2.23 -1.03
C 2.44 -1.24 -0.05
N -1.96 0.43 0.13

Harmonic vibrations (cm^-1): 52, 77, 123, 127, 172, 212, 221, 253, 321, 339, 353, 380, 416, 428, 515, 526, 565, 593, 610, 636, 671, 692, 712, 772, 783, 792, 837, 844, 873, 907, 944, 955, 971, 999, 1008, 1046, 1052, 1089, 1098, 1114, 1118, 1147, 1163, 1198, 1213, 1243, 1245, 1286, 1299, 1309, 1336, 1341, 1351, 1366, 1377, 1401, 1406, 1467, 1493, 1500, 1508, 1513, 1583, 1672, 1732, 1746, 3036, 3039, 3044, 3060, 3088, 3093, 3110, 3110, 3118, 3121, 3436, 3510, 3571, 3671, 3727
Zero-point energy: 656.9 kJ/mol
Entropy at 298.15 K (vibrations below 60 cm^-1 counted as 60): 455.4 J/(mol K)
Rotational constants (GHz): 1.106, 0.605, 0.490

## NC(=O)[C@H]1CC[C@@]2(C(N)=O)NCC[C@@H]12, C9H15N3O2

29
NC(=O)[C@H]1CC[C@@]2(C(N)=O)NCC[C@@H]12
H -0.88 1.68 1.77
H 0.77 -1.43 -1.98
H -1.44 -0.77 2.81
H -2.56 -2.40 -0.25
H -3.35 -2.06 -1.79
C 1.88 1.95 0.25
C -1.42 -0.46 1.77
C -1.63 -1.03 -1.41
C 1.19 0.83 -0.51
H 0.92 -2.52 -0.59
C 0.78 -1.48 -0.89
H 0.46 0.56 2.02
H -0.95 1.24 -0.57
H 1.10 3.35 -1.06
H -0.13 -1.96 1.34
C -0.54 -0.91 -0.35
H 2.80 -0.61 -0.87
N 1.63 3.20 -0.22
H -2.44 -0.21 1.48
H 2.05 3.98 0.24
N -2.61 -1.91 -1.13
C -0.26 0.60 -0.03
C -0.48 0.71 1.48
O 2.58 1.75 1.23
H 2.05 -0.71 0.71
C 1.85 -0.53 -0.35
H 1.15 1.08 -1.57
O -1.58 -0.38 -2.44
N -0.95 -1.55 0.91

Harmonic vibrations (cm^-1): 42, 45, 63, 129, 135, 143, 180, 206, 256, 293, 331, 339, 395, 409, 426, 495, 556, 558, 600, 613, 634, 641, 682, 744, 770, 797, 826, 846, 870, 914, 941, 971, 986, 998, 1013, 1040, 1050, 1084, 1089, 1104, 1115, 1139, 1164, 1200, 1235, 1240, 1253, 1284, 1290, 1310, 1319, 1341, 1347, 1365, 1378, 1392, 1435, 1467, 1494, 1502, 1511, 1515, 1582, 1627, 1752, 1758, 3039, 3043, 3055, 3056, 3062, 3090, 3106, 3110, 3118, 3120, 3510, 3578, 3609, 3734, 3751
Zero-point energy: 653.2 kJ/mol
Entropy at 298.15 K (vibrations below 60 cm^-1 counted as 60): 478.5 J/(mol K)
Rotational constants (GHz): 1.244, 0.505, 0.464

## NC(=O)[C@H]1CC[C@]2(NO)SCSC[C@@H]2C1, C9H16N2O2S2

31
NC(=O)[C@H]1CC[C@]2(NO)SCSC[C@@H]2C1
C 0.98 -0.42 -0.86
C -1.26 -0.13 0.27
C -0.57 0.12 1.61
H -0.36 1.19 1.73
C 0.74 -0.66 1.67
H -1.19 2.28 -0.78
H -2.49 0.37 4.36
H 1.72 -2.28 -1.06
H 0.54 2.18 -0.44
H 0.50 -1.72 1.62
H 1.25 -0.48 2.61
H -2.20 0.41 0.22
H -0.90 -0.09 -1.83
C -1.49 -0.33 2.73
H 1.94 0.79 0.62
S 0.03 2.31 -2.78
H 0.43 0.08 -3.68
C 1.05 0.91 -3.33
C 1.64 -0.26 0.51
H 2.57 -0.84 0.52
H -1.57 1.58 3.52
O -1.87 -1.48 2.82
S 2.17 0.31 -2.07
O 0.32 -2.10 -2.39
H 1.66 1.26 -4.16
H -0.45 -2.65 -2.23
N 0.79 -1.85 -1.06
N -1.85 0.63 3.63
H -1.49 -1.19 0.22
C -0.39 0.27 -0.93
C -0.26 1.79 -1.07

Harmonic vibrations (cm^-1): 20, 58, 88, 119, 132, 148, 176, 195, 206, 222, 234, 279, 293, 315, 355, 367, 373, 407, 440, 458, 505, 549, 581, 591, 634, 684, 696, 755, 765, 786, 802, 827, 863, 870, 909, 912, 944, 966, 1010, 1024, 1043, 1068, 1087, 1094, 1114, 1126, 1152, 1192, 1210, 1220, 1241, 1252, 1274, 1284, 1304, 1326, 1350, 1363, 1369, 1377, 1392, 1403, 1436, 1458, 1475, 1484, 1487, 1502, 1508, 1626, 1764, 3014, 3032, 3040, 3051, 3053, 3072, 3084, 3085, 3100, 3105, 3114, 3148, 3469, 3610, 3755, 3823
Zero-point energy: 676.5 kJ/mol
Entropy at 298.15 K (vibrations below 60 cm^-1 counted as 60): 516.1 J/(mol K)
Rotational constants (GHz): 0.848, 0.318, 0.277

## NC(=O)[C@H]1CC[C@@]2(NO)SCSC[C@@H]2C1, C9H16N2O2S2

31
NC(=O)[C@H]1CC[C@@]2(NO)SCSC[C@@H]2C1
C 0.14 0.21 1.46
H 1.93 -1.21 -2.60
C 1.18 1.90 -2.68
C -0.47 -1.44 -0.88
C -2.21 -0.68 1.64
H -1.00 1.08 -0.15
H -1.99 0.19 3.50
H 1.92 1.92 0.20
H -0.50 -1.50 2.58
S 0.16 0.41 -2.72
C 0.44 -0.22 -1.00
H -1.49 -1.12 -1.10
O 2.26 -1.55 -1.75
H -0.18 -2.18 -1.63
H -3.57 0.25 2.83
H 0.53 2.76 0.84
N -2.59 0.09 2.71
H 2.23 1.64 -2.53
C -0.42 -2.06 0.51
C 0.86 2.12 0.03
H -0.14 0.96 2.19
H 1.08 2.36 -3.65
H -1.13 -2.88 0.55
H 1.18 -0.07 1.65
N 1.82 -0.60 -0.78
C -0.73 -1.05 1.61
H 2.43 0.21 -0.89
O -3.01 -1.02 0.79
C 0.04 0.82 0.06
S 0.66 3.12 -1.46
H 0.58 -2.46 0.68

Harmonic vibrations (cm^-1): 18, 61, 75, 116, 152, 172, 218, 249, 260, 272, 280, 297, 316, 338, 342, 378, 408, 423, 474, 501, 521, 555, 559, 573, 655, 689, 700, 720, 758, 789, 809, 813, 840, 863, 879, 912, 954, 967, 993, 1046, 1060, 1071, 1081, 1099, 1124, 1143, 1162, 1176, 1206, 1215, 1220, 1260, 1274, 1296, 1305, 1326, 1351, 1373, 1378, 1392, 1400, 1428, 1430, 1442, 1466, 1477, 1490, 1493, 1503, 1628, 1763, 3023, 3032, 3040, 3043, 3047, 3062, 3072, 3090, 3096, 3110, 3124, 3126, 3472, 3579, 3600, 3735
Zero-point energy: 677.3 kJ/mol
Entropy at 298.15 K (vibrations below 60 cm^-1 counted as 60): 503.6 J/(mol K)
Rotational constants (GHz): 0.733, 0.378, 0.312